Bond dissociation enthalpy by substituent (calculated, isolated molecules, 298.15 K, ±0.02 eV):

substituent	molecule	product	bond dissociation enthalpy (eV)
4-cyanophenyl	N#Cc1ccc(C(O)CCCl)cc1	N#Cc1ccc([CH]CCCl)cc1 + [OH]	3.663
dimethylphosphino	CP(C)C(O)CCCl	CP(C)[CH]CCCl + [OH]	3.873
acetyl	CC(=O)C(O)CCCl	CC(=O)[CH]CCCl + [OH]	3.895
H	OCCCCl	[OH] + [CH2]CCCl	4.123
hydroxymethyl	OCC(O)CCCl	OC[CH]CCCl + [OH]	4.246
carboxymethyl	O=C(O)CC(O)CCCl	O=C(O)C[CH]CCCl + [OH]	4.282
fluoro	OC(F)CCCl	[OH] + F[CH]CCCl	4.549

substituent	molecule	product	bond dissociation enthalpy (eV)
ethyl	CCCCCCCSC	[CH2]CCCCC + [CH2]SC	3.503
cyclopropyl	CSCCCCCC1CC1	[CH2]SC + [CH2]CCCC1CC1	3.511
chloro	CSCCCCCCl	[CH2]SC + [CH2]CCCCl	3.511
bromo	CSCCCCCBr	[CH2]SC + [CH2]CCCBr	3.524
cyano	CSCCCCCC#N	[CH2]SC + [CH2]CCCC#N	3.526
methyl	CCCCCCSC	[CH2]CCCC + [CH2]SC	3.526
mercapto	CSCCCCCS	[CH2]SC + [CH2]CCCS	3.526
phenyl	CSCCCCCc1ccccc1	[CH2]SC + [CH2]CCCc1ccccc1	3.526
H	CCCCCSC	[CH2]CCC + [CH2]SC	3.526
isopropyl	CSCCCCCC(C)C	[CH2]SC + [CH2]CCCC(C)C	3.528
vinyl	C=CCCCCCSC	[CH2]CCCC=C + [CH2]SC	3.529
acetoxy	CSCCCCCOC(C)=O	[CH2]SC + [CH2]CCCOC(C)=O	3.530
amino	CSCCCCCN	[CH2]SC + [CH2]CCCN	3.531
tert-butyl	CSCCCCCC(C)(C)C	[CH2]SC + [CH2]CCCC(C)(C)C	3.531
fluoro	CSCCCCCF	[CH2]SC + [CH2]CCCF	3.531
methoxy	COCCCCCSC	[CH2]CCCOC + [CH2]SC	3.532
aminomethyl	CSCCCCCCN	[CH2]SC + [CH2]CCCCN	3.533
acetyl	CSCCCCCC(C)=O	[CH2]SC + [CH2]CCCC(C)=O	3.533
trifluoromethyl	CSCCCCCC(F)(F)F	[CH2]SC + [CH2]CCCC(F)(F)F	3.533
ethynyl	C#CCCCCCSC	C#CCCC[CH2] + [CH2]SC	3.534
carboxy	CSCCCCCC(=O)O	[CH2]SC + [CH2]CCCC(=O)O	3.534
hydroxy	CSCCCCCO	[CH2]SC + [CH2]CCCO	3.535
methylthio	CSCCCCCSC	[CH2]SC + [CH2]CCCSC	3.536
methoxycarbonyl	COC(=O)CCCCCSC	[CH2]CCCC(=O)OC + [CH2]SC	3.536
dimethylamino	CSCCCCCN(C)C	[CH2]SC + [CH2]CCCN(C)C	3.536
formyl	CSCCCCCC=O	[CH2]SC + [CH2]CCCC=O	3.539
nitro	CSCCCCC[N+](=O)[O-]	[CH2]SC + [CH2]CCC[N+](=O)[O-]	3.541
acetamido	CSCCCCCNC(C)=O	[CH2]SC + [CH2]CCCNC(C)=O	3.544
methylsulfonyl	CSCCCCCS(C)(=O)=O	[CH2]SC + [CH2]CCCS(C)(=O)=O	3.551
benzyl	CSCCCCCCc1ccccc1	[CH2]SC + [CH2]CCCCc1ccccc1	3.552
carbamoyl	CSCCCCCC(N)=O	[CH2]SC + [CH2]CCCC(N)=O	3.556
hydroxymethyl	CSCCCCCCO	[CH2]SC + [CH2]CCCCO	3.589

substituent	molecule	product	bond dissociation enthalpy (eV)
tert-butyl	CC(=O)OCC(N)CC(C)(C)C	CC(=O)O[CH]C(N)CC(C)(C)C + [H]	4.255
methyl	CCC(N)COC(C)=O	CCC(N)[CH]OC(C)=O + [H]	4.270
benzyl	CC(=O)OCC(N)CCc1ccccc1	CC(=O)O[CH]C(N)CCc1ccccc1 + [H]	4.272
phenyl	CC(=O)OCC(N)Cc1ccccc1	CC(=O)O[CH]C(N)Cc1ccccc1 + [H]	4.272
nitro	CC(=O)OCC(N)C[N+](=O)[O-]	CC(=O)O[CH]C(N)C[N+](=O)[O-] + [H]	4.279
dimethylamino	CC(=O)OCC(N)CN(C)C	CC(=O)O[CH]C(N)CN(C)C + [H]	4.283
acetoxy	CC(=O)OCC(N)COC(C)=O	CC(=O)O[CH]C(N)COC(C)=O + [H]	4.283
H	CC(=O)OCC(C)N	CC(=O)O[CH]C(C)N + [H]	4.284
cyclopropyl	CC(=O)OCC(N)CC1CC1	CC(=O)O[CH]C(N)CC1CC1 + [H]	4.286
mercapto	CC(=O)OCC(N)CS	CC(=O)O[CH]C(N)CS + [H]	4.286
bromo	CC(=O)OCC(N)CBr	CC(=O)O[CH]C(N)CBr + [H]	4.288
hydroxy	CC(=O)OCC(N)CO	CC(=O)O[CH]C(N)CO + [H]	4.288
ethyl	CCCC(N)COC(C)=O	CCCC(N)[CH]OC(C)=O + [H]	4.290
carbamoyl	CC(=O)OCC(N)CC(N)=O	CC(=O)O[CH]C(N)CC(N)=O + [H]	4.294
cyano	CC(=O)OCC(N)CC#N	CC(=O)O[CH]C(N)CC#N + [H]	4.298
carboxy	CC(=O)OCC(N)CC(=O)O	CC(=O)O[CH]C(N)CC(=O)O + [H]	4.300
methylsulfonyl	CC(=O)OCC(N)CS(C)(=O)=O	CC(=O)O[CH]C(N)CS(C)(=O)=O + [H]	4.303
isopropyl	CC(=O)OCC(N)CC(C)C	CC(=O)O[CH]C(N)CC(C)C + [H]	4.308
chloro	CC(=O)OCC(N)CCl	CC(=O)O[CH]C(N)CCl + [H]	4.310
methoxy	COCC(N)COC(C)=O	COCC(N)[CH]OC(C)=O + [H]	4.311
formyl	CC(=O)OCC(N)CC=O	CC(=O)O[CH]C(N)CC=O + [H]	4.312
methoxycarbonyl	COC(=O)CC(N)COC(C)=O	COC(=O)CC(N)[CH]OC(C)=O + [H]	4.314
amino	CC(=O)OCC(N)CN	CC(=O)O[CH]C(N)CN + [H]	4.315
ethynyl	C#CCC(N)COC(C)=O	C#CCC(N)[CH]OC(C)=O + [H]	4.315
methylthio	CSCC(N)COC(C)=O	CSCC(N)[CH]OC(C)=O + [H]	4.317
vinyl	C=CCC(N)COC(C)=O	C=CCC(N)[CH]OC(C)=O + [H]	4.318
acetyl	CC(=O)CC(N)COC(C)=O	CC(=O)CC(N)[CH]OC(C)=O + [H]	4.320
acetamido	CC(=O)NCC(N)COC(C)=O	CC(=O)NCC(N)[CH]OC(C)=O + [H]	4.321
fluoro	CC(=O)OCC(N)CF	CC(=O)O[CH]C(N)CF + [H]	4.325
trifluoromethyl	CC(=O)OCC(N)CC(F)(F)F	CC(=O)O[CH]C(N)CC(F)(F)F + [H]	4.330
aminomethyl	CC(=O)OCC(N)CCN	CC(=O)O[CH]C(N)CCN + [H]	4.362
hydroxymethyl	CC(=O)OCC(N)CCO	CC(=O)O[CH]C(N)CCO + [H]	4.362